# Isomers (calculated, isolated molecules, 298.15 K)

## C6H11O2PS (±0.2 kcal/mol)

| isomer | ΔH relative to the lowest isomer listed (kcal/mol) |
| --- | --- |
| CP(C)/C=C/C(=O)OCS | 0.0 |
| CP(C)/C=C\C(=O)OCS | 1.1 |

## C19H27N2O2P (±0.3 kcal/mol)

| isomer | ΔH relative to the lowest isomer listed (kcal/mol) |
| --- | --- |
| COC(=O)c1ccccc1/N=C/[C@@]12CCC[C@H](C)[C@]1(CP(C)C)N2 | 0.0 |
| COC(=O)c1ccccc1/N=C/[C@@]12CCC[C@@H](C)[C@]1(CP(C)C)N2 | 0.1 |
| COC(=O)c1ccccc1/N=C/[C@@]12CCC[C@H](C)[C@@]1(CP(C)C)N2 | 40.4 |
| COC(=O)c1ccccc1/N=C/[C@@]12CCC[C@@H](C)[C@@]1(CP(C)C)N2 | 43.7 |

## C9H18O2 (±0.5 kcal/mol)

| isomer | ΔH relative to the lowest isomer listed (kcal/mol) |
| --- | --- |
| CC(C)(C)[C@@H]1CCC[C@@H](O)O1 | 0.0 |
| CC(C)[C@@H]1CCC[C@H](CO)O1 | 6.7 |
| CC(=O)CCOCC(C)(C)C | 10.7 |
| CO[C@@H]1CCC[C@@H](C(C)C)O1 | 11.4 |
| CC(C)(C)[C@@H]1C[C@H](CO)CO1 | 11.5 |
| CC(C)(C)[C@@H]1CO[C@H](CO)C1 | 12.1 |
| CO[C@@H]1C[C@@H](C(C)(C)C)CO1 | 15.3 |
| CO[C@@H]1CO[C@@H](C(C)(C)C)C1 | 20.9 |
| CCO[C@@H]1CCCCOCC1 | 28.4 |
| C=C(C)COCOCC(C)C | 32.6 |
| CCCOCOCC1CCC1 | 41.2 |
| CC(C)COCOCC1CC1 | 41.6 |

## C6H5F3N2O (±0.2 kcal/mol)

| isomer | ΔH relative to the lowest isomer listed (kcal/mol) |
| --- | --- |
| N#CCCC(=O)/N=C/C(F)(F)F | 0.0 |
| N#CCCC(=O)/N=C\C(F)(F)F | 1.4 |

## C10H19NO4S2 (±0.3 kcal/mol)

| isomer | ΔH relative to the lowest isomer listed (kcal/mol) |
| --- | --- |
| CS(=O)(=O)[C@@]1(S(N)(=O)=O)CC[C@H]2CCCC[C@@H]21 | 0.0 |
| CS(=O)(=O)[C@@]1(S(N)(=O)=O)CC[C@@H]2CCCC[C@H]21 | 0.8 |
| CS(=O)(=O)[C@@]1(S(N)(=O)=O)CC[C@@H]2CCCC[C@@H]21 | 4.6 |
| CS(=O)(=O)[C@@]1(S(N)(=O)=O)CC[C@H]2CCCC[C@H]21 | 5.2 |

## C17H26N4OS (±0.3 kcal/mol)

| isomer | ΔH relative to the lowest isomer listed (kcal/mol) |
| --- | --- |
| CN(C)[C@@]12CC[C@@H]1SCCC[C@@H]2NCc1cncc(C(N)=O)c1 | 0.0 |
| CN(C)[C@@]12CC[C@@H]1SCCC[C@H]2NCc1cncc(C(N)=O)c1 | 2.7 |
| CN(C)[C@@]12CC[C@H]1SCCC[C@@H]2NCc1cncc(C(N)=O)c1 | 5.7 |
| CN(C)[C@@]12CC[C@H]1SCCC[C@H]2NCc1cncc(C(N)=O)c1 | 6.6 |

## C5H7F3O2S (±0.2 kcal/mol)

| isomer | ΔH relative to the lowest isomer listed (kcal/mol) |
| --- | --- |
| C[S@@](=O)CO/C=C/C(F)(F)F | 0.0 |
| C[S@@](=O)CO/C=C\C(F)(F)F | 0.8 |

## C16H22ClNO2S (±0.3 kcal/mol)

| isomer | ΔH relative to the lowest isomer listed (kcal/mol) |
| --- | --- |
| CCO[C@@]1(Cl)C[C@@H]2SC[C@@H](OCc3ccccc3)C[C@H]2N1 | 0.0 |
| CCO[C@@]1(Cl)C[C@@H]2SC[C@H](OCc3ccccc3)C[C@@H]2N1 | 0.3 |
| CCO[C@@]1(Cl)C[C@H]2SC[C@@H](OCc3ccccc3)C[C@@H]2N1 | 2.6 |
| CCO[C@@]1(Cl)C[C@@H]2SC[C@H](OCc3ccccc3)C[C@H]2N1 | 4.9 |